# Enthalpies of isomers, computed (gas phase, 298.15 K, machine-learned potential, ±0.2 kcal/mol)

## C11H14F2N2O

| isomer | ΔH relative to the lowest isomer listed (kcal/mol) |
| --- | --- |
| N#CC(=O)[C@@H]1CN[C@@H]2CCC[C@]2(C(F)F)C1 | 1.2 |
| N#CC(=O)[C@@H]1CN[C@H]2CCC[C@@]2(C(F)F)C1 | 0.0 |
| N#CC(=O)[C@@H]1CN[C@H]2CCC[C@]2(C(F)F)C1 | 3.5 |
| N#CC(=O)[C@@H]1CN[C@@H]2CCC[C@@]2(C(F)F)C1 | 6.0 |

## C9H17NO2

| isomer | ΔH relative to the lowest isomer listed (kcal/mol) |
| --- | --- |
| COC[C@@H]1CC[C@@H](N(C)C)C1=O | 0.0 |
| COC[C@@H]1CC[C@H](N(C)C)C1=O | 0.1 |

## C5H11PS

| isomer | ΔH relative to the lowest isomer listed (kcal/mol) |
| --- | --- |
| CP(C)[C@@H]1C[C@H]1S | 0.0 |
| CP(C)[C@@H]1C[C@@H]1S | 1.7 |

## C11H19NO3

| isomer | ΔH relative to the lowest isomer listed (kcal/mol) |
| --- | --- |
| O=C(N[C@@H]1CCCOC1)[C@@H]1CCCCO1 | 0.0 |
| O=C(N[C@@H]1CCCOC1)[C@H]1CCCCO1 | 4.7 |

## C10H12N4O4

| isomer | ΔH relative to the lowest isomer listed (kcal/mol) |
| --- | --- |
| O=C(C[C@@]1([N+](=O)[O-])CC[C@@H]1CO)c1cncnn1 | 0.0 |
| O=C(C[C@@]1([N+](=O)[O-])CC[C@H]1CO)c1cncnn1 | 0.2 |

## C15H20N2O3S

| isomer | ΔH relative to the lowest isomer listed (kcal/mol) |
| --- | --- |
| CCc1cnc(S[C@@H]2CO[C@H]3CCC[C@@H]3C2)cc1[N+](=O)[O-] | 0.0 |
| CCc1cnc(S[C@@H]2CO[C@@H]3CCC[C@@H]3C2)cc1[N+](=O)[O-] | 0.3 |
| CCc1cnc(S[C@@H]2CO[C@H]3CCC[C@H]3C2)cc1[N+](=O)[O-] | 0.1 |
| CCc1cnc(S[C@@H]2CO[C@@H]3CCC[C@H]3C2)cc1[N+](=O)[O-] | 0.9 |

## C7H10N2O3

| isomer | ΔH relative to the lowest isomer listed (kcal/mol) |
| --- | --- |
| C=CO/N=C/[C@@]1(NC(C)=O)CO1 | 0.0 |
| C=CO/N=C\[C@@]1(NC(C)=O)CO1 | 1.9 |

## C11H18O

| isomer | ΔH relative to the lowest isomer listed (kcal/mol) |
| --- | --- |
| CC(=O)[C@@H]1CC[C@H](C2CCC2)C1 | 0.1 |
| CC(=O)[C@@H]1CC[C@@H](C2CCC2)C1 | 0.0 |